**Calculated geometry (gas phase, Å, at the energy minimum)**

**C1CC[C@@]23CCN[C@H]2CCO[C@H]3SC1, C11H19NOS**

Rotational constants (GHz): 0.931, 0.578, 0.468

33
C1CC[C@@]23CCN[C@H]2CCO[C@H]3SC1 C11H19NOS
H 0.4448 -2.8055 1.7583
H -2.6683 2.0855 1.3106
H 1.3394 0.2407 -3.0847
C -0.1326 -1.0865 -2.2464
H 0.0607 -1.8203 -3.0302
C -1.1814 0.6171 1.8421
C -0.9560 -0.2133 0.5687
H 1.2329 -0.5751 2.1516
H -1.5853 0.1762 -0.2337
H 1.7421 -1.3034 -1.3191
C -0.8226 2.8071 0.5388
C 1.1305 -2.4485 0.9905
H 2.4499 -0.7125 0.8958
C 0.5016 -0.2968 0.0813
H -1.2016 -1.0964 -2.0274
H -0.9143 3.8834 0.6771
N 0.5413 -2.6614 -0.3554
H -1.3000 -1.2327 0.7570
C 0.3048 0.2952 -2.7249
H 2.0531 -3.0191 1.0843
H -0.3217 0.6596 -3.5354
C -1.6161 2.0614 1.6081
H -0.4436 -2.8712 -0.2593
C 0.6876 -1.3724 -1.0154
S 0.9586 2.4836 0.5023
C 1.4076 -0.9279 1.1392
C 0.9806 1.0085 -0.5443
H -1.9436 0.1335 2.4554
H -1.1851 2.5803 -0.4612
O 0.2151 1.2885 -1.7085
H -1.5470 2.5977 2.5562
H 2.0406 0.8974 -0.8122
H -0.2723 0.6274 2.4408

**c1[nH]nc2c1CC2, C5H6N2**

Rotational constants (GHz): 6.730, 2.830, 2.044

13
c1[nH]nc2c1CC2 C5H6N2
H 0.1662 -1.1943 -2.1319
C -0.2322 -1.2137 -1.1201
C -1.3229 -0.0998 -0.8244
H -0.0752 2.1434 1.7063
N 1.4501 0.6962 1.3825
C 0.6042 -0.5062 -0.0723
H -2.2530 -0.4860 -0.4138
C 0.2237 1.2665 1.1599
H 2.1475 1.0114 2.0300
C -0.3438 0.4720 0.1939
N 1.7190 -0.4078 0.6330
H -1.5407 0.5437 -1.6738
H -0.5430 -2.2254 -0.8694

**CSCC(=O)O[C@@H](C)Cc1ccc(Cl)cc1, C12H15ClO2S**

Rotational constants (GHz): 0.589, 0.324, 0.244

31
CSCC(=O)O[C@@H](C)Cc1ccc(Cl)cc1 C12H15ClO2S
C -0.4368 -0.8708 1.6582
H 0.2453 -1.3885 -3.5971
H 0.7091 -2.0309 3.0115
H 1.4799 -1.7968 -0.1295
H -1.5856 -0.3041 -2.3375
C 0.4596 -0.6251 -2.8639
C -0.5605 -0.0094 -2.1513
C -1.3969 1.6034 -0.4050
C 0.7051 -1.0139 2.6268
H -1.0435 2.5216 0.0676
H 0.6077 -0.3007 3.4416
C -0.2857 0.9735 -1.1988
C 1.0411 1.3285 -0.9742
C 1.7743 -0.2488 -2.6180
H -2.7268 2.2419 1.9391
S 2.2891 -0.6464 1.8360
H 1.2754 2.0740 -0.2265
H -2.2712 -0.2587 0.2376
C -3.0709 1.3235 1.4649
H 3.1054 0.9989 -1.4968
C -1.9507 0.6847 0.6758
H -3.9022 1.5641 0.8036
O -0.8818 0.3957 1.6049
H 3.2449 -1.8097 0.0303
Cl 3.0598 -1.0282 -3.4808
H 2.2636 -2.9131 1.0171
H -2.2236 1.8730 -1.0658
C 2.0767 0.7262 -1.6807
C 2.3054 -1.9241 0.5666
O -0.8776 -1.7850 1.0073
H -3.4287 0.6453 2.2370

**N#CC(O)(O)CBr, C3H4BrNO2**

Rotational constants (GHz): 4.420, 0.888, 0.859

11
N#CC(O)(O)CBr C3H4BrNO2
Br -2.1552 -1.3576 -0.3600
C 1.5341 0.5778 -0.1538
H 0.2095 -1.4829 -1.0902
N 2.5893 0.8852 -0.5105
O -0.6458 1.3485 0.3550
H -0.5934 -0.0344 -1.7696
C 0.1471 0.2082 0.2421
O 0.2678 -0.4796 1.4433
H -0.5918 -0.8831 1.6214
H -0.3233 1.8569 1.1053
C -0.4382 -0.6388 -0.8831

**CSCC(=O)c1cccc(Br)c1, C9H9BrOS**

Rotational constants (GHz): 1.412, 0.245, 0.224

21
CSCC(=O)c1cccc(Br)c1 C9H9BrOS
H -0.7661 -0.7289 -2.2727
C 1.5437 0.9186 0.7330
Br 2.9231 2.8222 2.3214
C -0.4930 -1.4554 -1.5108
H -1.1878 3.3949 -0.4276
C 0.5825 3.1391 0.7468
H -0.1268 -2.3620 -1.9870
C -0.4229 2.7026 -0.1066
C -1.4083 -3.1738 0.4362
H 0.6137 4.1622 1.0903
C 0.5321 0.4881 -0.1281
C -0.4520 1.3838 -0.5442
H -2.2544 -3.4982 1.0370
C 0.5698 -0.9402 -0.5711
C 1.5559 2.2351 1.1583
S -2.0050 -1.8134 -0.5819
O 1.4222 -1.6991 -0.1529
H -1.0722 -3.9972 -0.1895
H -0.6010 -2.8543 1.0899
H -1.2528 1.0600 -1.1917
H 2.2991 0.2157 1.0513

**COC(=O)[C@@](C)(Oc1cnn[nH]1)C(C)=O, C8H11N3O4**

Rotational constants (GHz): 0.995, 0.449, 0.365

26
COC(=O)[C@@](C)(Oc1cnn[nH]1)C(C)=O C8H11N3O4
N -0.1740 2.4037 -1.2669
H 2.3749 -1.4506 0.1114
H 0.6018 -0.6765 4.1628
C 0.7765 0.0561 3.3848
H -2.1625 -0.9624 -0.9007
O -0.4320 -2.8908 0.0571
H -1.4969 0.6552 -3.6065
O 0.2581 -0.5369 2.1819
C 0.3927 0.2033 1.0858
N -1.4274 2.6947 -2.9648
C -0.2236 -0.5132 -0.1178
C 1.7646 -2.1260 -0.4887
C -1.1333 1.3680 -2.8905
C -1.7355 -0.4816 -0.0238
O 0.2857 0.0663 -1.3259
N -0.8491 3.3195 -1.9761
C 0.3083 -1.9650 -0.1571
H -2.0469 -1.0319 0.8590
H 1.8374 0.2587 3.2716
H 1.9262 -1.8583 -1.5315
H 2.0586 -3.1559 -0.3170
H 0.2510 0.9822 3.5981
H -2.0981 0.5430 0.0372
O 0.9210 1.2866 1.0571
H 0.3522 2.6382 -0.4400
C -0.3300 1.1736 -1.7994